## Calculated geometry of COC(=O)[C@H]1C=CCC[C@H]1S(C)(=O)=O, C9H14O4S (gas phase, Å, at the energy minimum)

28
COC(=O)[C@H]1C=CCC[C@H]1S(C)(=O)=O
H 1.931 0.949 3.144
H 0.554 1.677 -0.486
H -1.650 -1.362 -2.137
H 2.274 1.379 -0.777
H 1.805 -1.071 -0.817
H 0.493 1.337 2.145
H -3.800 0.156 1.111
H 0.852 1.879 -2.866
C -0.205 0.035 -2.740
O 3.199 -0.675 1.229
H -0.247 -2.032 -0.216
C 0.995 0.884 -2.442
O -2.300 -1.226 0.720
C -3.347 -0.723 1.561
H -2.948 -0.464 2.537
H -0.614 0.088 -3.741
H 1.866 0.460 -2.950
S 1.782 -0.483 1.367
C -0.281 -0.968 -0.443
C 1.124 -0.383 -0.307
O -1.277 0.756 0.944
O 0.993 -1.450 2.080
C 1.268 0.994 -0.945
C -1.306 -0.365 0.496
H -4.066 -1.530 1.641
C -0.779 -0.784 -1.858
C 1.548 1.089 2.136
H 2.137 1.837 1.613

Rotational constants (GHz): 0.762, 0.608, 0.411